**Geometry (computed, gas phase, Å, at the energy minimum)**

16
C6H8BrCl
H -0.3233 2.5210 -1.8721
H 1.1994 -1.6791 -0.6893
H -0.0216 0.0868 -1.8744
H 0.8587 -1.5024 2.3757
Br -0.2180 3.0600 0.5655
Cl 3.0645 -1.9136 1.6619
H 1.0188 -3.0249 1.4768
H -2.3565 1.0383 -0.0691
H -0.2688 0.2136 1.2176
H -2.3601 1.0340 -1.8958
C 1.2754 -1.9694 1.4886
C -0.5944 1.9935 -0.9726
C 0.0619 -0.1916 0.2675
C -0.3941 0.5013 -0.9469
C 0.8447 -1.2719 0.2505
C -1.7867 1.1043 -0.9839

Structure: ClC/C=C/[C@H]1C[C@H]1Br